Calculated isomers (isolated molecules, 298.15 K):

C11H14N6OS (±0.8 kcal/mol)

isomer	enthalpy above the lowest of these (kcal/mol)
C(=N/OC[C@H]1CCCCc2nn[nH]c21)/c1nncs1	84.2
C[C@H](c1nncs1)[C@]12NCC[C@H]1c1onnc1CN2	66.4
CC(=O)Nc1nc(C(C)C)ncc1Sc1nc[nH]n1	0.0
CN(C)c1cnccc1CCNC(=O)c1nnsn1	33.2
CN(c1cnn[nH]1)[C@H]1CS[C@@H]1[C@H](O)c1cccnn1	77.1

C15H22N2O6S (±0.3 kcal/mol)

isomer	enthalpy above the lowest of these (kcal/mol)
CC(C)[C@H]1CC[C@H](NO)[C@]1(C(=O)O)[C@@H](Nc1cscc1O)C(=O)O	0.3
CC(C)[C@H]1CC[C@H](NO)[C@@]1(C(=O)O)[C@@H](Nc1cscc1O)C(=O)O	4.7
CC(C)[C@H]1CC[C@H](NO)[C@]1(C(=O)O)[C@H](Nc1cscc1O)C(=O)O	0.0
CC(C)[C@H]1CC[C@H](NO)[C@@]1(C(=O)O)[C@H](Nc1cscc1O)C(=O)O	1.7

C11H13N3O3 (±0.3 kcal/mol)

isomer	enthalpy above the lowest of these (kcal/mol)
O=C(C[C@H]1CNC[C@H]1[N+](=O)[O-])c1ccccn1	0.5
O=C(C[C@H]1CNC[C@@H]1[N+](=O)[O-])c1ccccn1	0.0

C16H23NO4 (±0.3 kcal/mol)

isomer	enthalpy above the lowest of these (kcal/mol)
O=[N+]([O-])[C@H](O)Cc1ccc([C@@H](O)CCC2CCCC2)cc1	0.0
O=[N+]([O-])[C@H](O)Cc1ccc([C@H](O)CCC2CCCC2)cc1	0.1

C5H9ClO2 (±0.18 kcal/mol)

isomer	enthalpy above the lowest of these (kcal/mol)
OC[C@H](CCl)[C@@H]1CO1	0.0
OC[C@H](CCl)[C@H]1CO1	0.0

C6H9F (±0.17 kcal/mol)

isomer	enthalpy above the lowest of these (kcal/mol)
C=C(/C=C/F)CC	0.0
C=C(/C=C\F)CC	0.8